**Computed bonds broken and formed (isolated molecules, 298.15 K, bond dissociation enthalpies in kcal/mol, ±0.5 kcal/mol)**

CCC(Br)OC(C)=O + CCl (chloromethane) -> CC (ethane) + CC(=O)OC(Br)CCl; broken C-C in CCC(Br)OC(C)=O 89.1, C-Cl in CCl (chloromethane) 83.6; formed C-C in CC (ethane) 90.0, C-Cl in CC(=O)OC(Br)CCl 82.1; ΔH 172.7 - 172.1 = 0.6 kcal/mol